# Isomers (calculated, isolated molecules, 298.15 K)

## C8H11FO2 (±0.9 kJ/mol)

isomer: ΔH relative to the lowest isomer listed (kJ/mol)
C=C/C=C(\CF)C(=O)COC: 0.0
C=C/C=C(/CF)C(=O)COC: 5.9

## C17H22N2OS2 (±4 kJ/mol)

CC(=O)N[C@]12CCCCS[C@@H]1C[C@H](/C=N/c1ccccc1)S2: 0.0
CC(C)[C@H]1C[C@H](COc2c3c(cc4ncsc24)NCCC3)S1: 55.4

## C6H10O2 (±0.8 kJ/mol)

CC[C@H]1O[C@@H]1C(C)=O: 0.0
CC[C@H]1O[C@H]1C(C)=O: 7.6

## C8H9FO (±0.8 kJ/mol)

C#C[C@H](C=C)OC/C=C/F: 0.0
C#C[C@H](C=C)OC/C=C\F: 0.5

## C7H9ClN2 (±0.8 kJ/mol)

C=C[C@H](CCl)N/C=C\C#N: 0.0
C=C[C@H](CCl)N/C=C/C#N: 3.6

## C4H7NO3 (±0.8 kJ/mol)

COC(=O)C/C=N\O: 0.0
COC(=O)C/C=N/O: 3.4

## C18H28N2OS2 (±1.4 kJ/mol)

O[C@H](c1cncs1)[C@H]1CCCCC[C@@H]2SCC[C@@H]3NCCC[C@@]321: 0.0
O[C@H](c1cncs1)[C@H]1CCCCC[C@H]2SCC[C@@H]3NCCC[C@]231: 6.2
O[C@H](c1cncs1)[C@H]1CCCCC[C@@H]2SCC[C@@H]3NCCC[C@]321: 13.2
O[C@H](c1cncs1)[C@H]1CCCCC[C@H]2SCC[C@@H]3NCCC[C@@]231: 39.3

## C8H9F3OS (±2 kJ/mol)

C[C@H](COC(F)(F)F)c1ccsc1: 0.0
OC[C@H](Cc1cccs1)C(F)(F)F: 6.1
C=C[C@H](S/C=C/C(F)(F)F)C(C)=O: 114.4
C=C[C@H](S/C=C/[C@@H]1CO1)C(F)(F)F: 237.1